Electron affinities of radicals (calculated, isolated molecules, 298.15 K, ±0.03 eV)

| radical | anion | electron affinity (eV) |
| --- | --- | --- |
| [CH2]C(=O)Nc1cncc(C(NO)c2ccnnc2)c1 | [CH2-]C(=O)Nc1cncc(C(NO)c2ccnnc2)c1 | 2.502 |
| CC(=O)[N]c1cncc(C(NO)c2ccnnc2)c1 | CC(=O)[N-]c1cncc(C(NO)c2ccnnc2)c1 | 3.331 |
| CC(=O)Nc1cncc(C([N]O)c2ccnnc2)c1 | CC(=O)Nc1cncc(C([N-]O)c2ccnnc2)c1 | 1.571 |
| CC(=O)Nc1cncc(C(N[O])c2ccnnc2)c1 | CC(=O)Nc1cncc(C(N[O-])c2ccnnc2)c1 | 1.619 |